**Geometry, computed (gas phase, Å, at the energy minimum)**

CC(=O)N/C=C\C=C/[Si](C)(C)C, C9H17NOSi:

29
CC(=O)N/C=C\C=C/[Si](C)(C)C C9H17NOSi
C -1.613 5.132 -0.857
C -2.178 3.742 -0.717
O -3.362 3.501 -0.826
N -1.247 2.757 -0.481
C -1.599 1.418 -0.368
C -0.740 0.406 -0.147
C 0.695 0.534 0.011
C 1.547 -0.487 0.244
Si 1.138 -2.304 0.431
C -0.011 -2.577 1.880
C 0.364 -2.976 -1.133
C 2.750 -3.191 0.749
H -0.615 5.229 -0.435
H -2.287 5.830 -0.371
H -1.572 5.383 -1.916
H -0.283 3.024 -0.400
H -2.660 1.256 -0.476
H -1.173 -0.582 -0.083
H 1.111 1.535 -0.065
H 2.595 -0.210 0.336
H -0.978 -2.095 1.734
H 0.422 -2.177 2.797
H -0.190 -3.644 2.030
H -0.587 -2.495 -1.361
H 0.182 -4.048 -1.037
H 1.024 -2.824 -1.988
H 3.448 -3.049 -0.077
H 3.229 -2.823 1.658
H 2.589 -4.263 0.868

Rotational constants (GHz): 2.157, 0.256, 0.247

CC(=O)N/C=C\C=C\[Si](C)(C)C, C9H17NOSi:

29
CC(=O)N/C=C\C=C\[Si](C)(C)C C9H17NOSi
C 3.045 -2.746 2.866
C 2.030 -1.797 3.452
O 1.909 -1.624 4.646
N 1.266 -1.120 2.530
C 0.314 -0.180 2.905
C -0.455 0.522 2.055
C -0.426 0.430 0.609
C -1.221 1.140 -0.217
Si -1.183 1.028 -2.073
C 0.135 -0.195 -2.585
C -0.803 2.713 -2.785
C -2.852 0.464 -2.694
H 3.084 -3.635 3.488
H 4.023 -2.267 2.897
H 2.824 -3.025 1.838
H 1.414 -1.315 1.556
H 0.243 -0.063 3.975
H -1.158 1.219 2.491
H 0.288 -0.259 0.163
H -1.925 1.821 0.260
H -0.071 -1.191 -2.190
H 0.180 -0.274 -3.672
H 1.122 0.113 -2.235
H -0.824 2.690 -3.876
H 0.184 3.058 -2.474
H -1.534 3.451 -2.454
H -3.642 1.137 -2.358
H -2.877 0.442 -3.785
H -3.091 -0.536 -2.330

Rotational constants (GHz): 1.768, 0.256, 0.240

NC[C@@H]1C(=O)N[C@@H]1C1CC1, C7H12N2O:

22
NC[C@@H]1C(=O)N[C@@H]1C1CC1 C7H12N2O
N -1.628 -1.609 0.341
C -1.505 -0.875 -0.919
C -0.046 -0.680 -1.293
C 0.893 -1.825 -0.878
O 0.908 -3.020 -1.040
N 1.702 -0.967 -0.194
C 0.873 0.226 -0.415
C 0.292 0.852 0.812
C 1.062 1.960 1.476
C -0.192 2.271 0.708
H -1.298 -2.558 0.211
H -2.599 -1.670 0.614
H -2.004 -1.373 -1.756
H -1.975 0.102 -0.795
H 0.045 -0.447 -2.353
H 2.471 -1.146 0.432
H 1.398 0.988 -0.998
H -0.271 0.180 1.443
H 2.003 2.252 1.030
H 1.027 2.027 2.552
H -1.074 2.546 1.266
H -0.083 2.768 -0.245

Rotational constants (GHz): 2.210, 1.005, 0.809

NC[C@@H]1C(=O)N[C@H]1C1CC1, C7H12N2O:

22
NC[C@@H]1C(=O)N[C@H]1C1CC1 C7H12N2O
N -1.764 1.747 -1.075
C -0.314 1.780 -1.261
C 0.254 0.380 -1.151
C -0.533 -0.687 -1.929
O -0.940 -0.795 -3.058
N -0.678 -1.455 -0.808
C -0.096 -0.458 0.108
C 1.026 -0.951 0.958
C 0.714 -1.518 2.315
C 1.379 -0.175 2.195
H -2.203 1.351 -1.897
H -2.127 2.684 -0.974
H -0.009 2.199 -2.225
H 0.119 2.406 -0.480
H 1.319 0.364 -1.382
H -1.317 -2.213 -0.635
H -0.860 0.039 0.710
H 1.841 -1.412 0.416
H -0.322 -1.537 2.620
H 1.309 -2.347 2.665
H 0.783 0.698 2.419
H 2.420 -0.099 2.468

Rotational constants (GHz): 2.261, 0.898, 0.734